Dissociation curves (calculated, isolated molecules, molecules kept rigid in the shapes that they have in contact, zero with the same shapes far apart, from a machine-learned potential, ±0.4 kJ/mol)

O=CCCF and O, O···H

distance (Å): interaction energy (kJ/mol)
1.54: -12
1.74: -28
1.94: -31
2.14: -29
2.34: -25
2.64: -20
2.94: -14
3.44: -9
3.94: -5
4.94: -2
5.94: -1
7.94: 0

[NH4+] and c1cc[nH]c1, H···C

1.66: -62
1.86: -89
2.06: -95
2.26: -91
2.46: -83
2.76: -69
3.06: -55
3.56: -39
4.06: -28
5.06: -15
6.06: -9
8.06: -4

C/C=C/CC=O and CNC(C)=O, O···H

1.68: -23
1.88: -34
2.08: -36
2.28: -35
2.48: -32
2.78: -27
3.08: -22
3.58: -16
4.08: -11
5.08: -6
6.08: -3
8.08: -1

Oc1ccccc1 and C1CCCC1, C···C

3.39: -6
3.59: -13
3.79: -14
3.99: -14
4.19: -12
4.49: -9
4.79: -7
5.29: -4
5.79: -2
6.79: -1
7.79: 0
9.79: 0

ClC(Cl)Cl and NN, Cl···N

3.20: -14
3.40: -22
3.60: -25
3.80: -23
4.00: -21
4.30: -16
4.60: -12
5.10: -7
5.60: -4
6.60: -2
7.60: -1
9.60: 0

O[C@@H](Cl)Br and CC(C)=O, H···O

1.32: -12
1.52: -41
1.72: -47
1.92: -44
2.12: -38
2.42: -28
2.72: -21
3.22: -12
3.72: -7
4.72: -3
5.72: -1
7.72: -1